**Isomers, calculated (gas phase, 298.15 K)**

**C11H13F3OSi (±0.7 kcal/mol)**

isomer,enthalpy above the lowest of these (kcal/mol)
CC(=O)C[SiH2]Cc1ccc(C(F)(F)F)cc1,0.0
C=CC[SiH2]OCc1ccc(C(F)(F)F)cc1,1.8

**C10H17F3N2O (±0.3 kcal/mol)**

isomer,enthalpy above the lowest of these (kcal/mol)
FC(F)(F)[C@H]1CC[C@H](O[C@@H]2CCNCN2)C1,0.0
FC(F)(F)[C@H]1CC[C@@H](O[C@@H]2CCNCN2)C1,1.4
FC(F)(F)[C@H]1CC[C@@H](O[C@H]2CCNCN2)C1,1.4
FC(F)(F)[C@H]1CC[C@H](O[C@H]2CCNCN2)C1,2.5

**C14H17N7OS2 (±1 kcal/mol)**

isomer,enthalpy above the lowest of these (kcal/mol)
CN[C@H]1SCCc2cc3c(c(C(=O)c4nncs4)c21)N[C@@H](NN)N3,0.0
O/N=C/N1CCC[C@H]2CS[C@H](/N=C/c3cnc4snnc4n3)C[C@H]21,27.3